Bond lengths and angles, calculated (isolated molecules, atoms numbered as in the SMILES, hydrogens last)

CN[C@H](NS(=O)(=O)[C@@H]1N[C@H](C#N)SC[C@]1(Cl)C(N)=O)[C@H](C)O

bond	length (Å)
C1-N2	1.458
N2-C3	1.460
C3-N4	1.455
N4-S5	1.616
S5=O6	1.425
S5=O7	1.429
S5-C8	1.807
C8-N9	1.448
N9-C10	1.454
C10-C11	1.464
C11#N12	1.156
C10-S13	1.850
S13-C14	1.800
C14-C15	1.548
C15-Cl16	1.786
C15-C17	1.540
C17-N18	1.336
C17=O19	1.225
C3-C20	1.530
C20-C21	1.508
C20-O22	1.419
C15-C8	1.549

angle	value (degrees)
C1-N2-C3	113.2
N2-C3-N4	108.0
N2-C3-C20	108.0
N4-C3-C20	109.9
C3-N4-S5	123.5
N4-S5-O6	111.2
N4-S5-O7	106.0
N4-S5-C8	104.5
O6-S5-O7	121.6
O6-S5-C8	104.0
O7-S5-C8	108.3
S5-C8-N9	108.6
S5-C8-C15	118.0
N9-C8-C15	110.6

CN[C@H](Nc1ccno1)[C@@]1(S(N)(=O)=O)CC[C@H]2CC[C@]2(Cl)CC1

bond	length (Å)
C1-N2	1.464
N2-C3	1.460
C3-N4	1.453
N4-C5	1.364
C5:C6	1.365
C6:C7	1.415
C7:N8	1.306
N8:O9	1.417
C3-C10	1.567
C10-S11	1.809
S11-N12	1.634
S11=O13	1.437
S11=O14	1.429
C10-C15	1.551
C15-C16	1.537
C16-C17	1.506
C17-C18	1.543
C18-C19	1.551
C19-C20	1.544
C20-Cl21	1.812
C20-C22	1.530
C22-C23	1.532
O9:C5	1.339
C23-C10	1.549
C20-C17	1.536

angle	value (degrees)
C1-N2-C3	111.2
N2-C3-N4	110.3
N2-C3-C10	112.1
N4-C3-C10	114.9
C3-N4-C5	122.0
N4-C5-C6	132.6
N4-C5-O9	116.8
C6-C5-O9	110.6
C5-C6-C7	102.8
C6-C7-N8	113.5
C7-N8-O9	104.4
N8-O9-C5	108.8
C3-C10-S11	108.7
C3-C10-C15	107.8

CN[C@H](Nc1ccno1)[C@@]1(S(N)(=O)=O)CC[C@H]2CC[C@@]2(Cl)CC1

bond	length (Å)
C1-N2	1.454
N2-C3	1.447
C3-N4	1.462
N4-C5	1.369
C5:C6	1.364
C6:C7	1.414
C7:N8	1.307
N8:O9	1.414
C3-C10	1.558
C10-S11	1.816
S11-N12	1.637
S11=O13	1.433
S11=O14	1.435
C10-C15	1.542
C15-C16	1.532
C16-C17	1.517
C17-C18	1.547
C18-C19	1.544
C19-C20	1.540
C20-Cl21	1.801
C20-C22	1.519
C22-C23	1.529
O9:C5	1.340
C23-C10	1.535
C20-C17	1.550

angle	value (degrees)
C1-N2-C3	115.7
N2-C3-N4	113.0
N2-C3-C10	116.2
N4-C3-C10	109.6
C3-N4-C5	116.7
N4-C5-C6	133.2
N4-C5-O9	116.3
C6-C5-O9	110.4
C5-C6-C7	102.9
C6-C7-N8	113.4
C7-N8-O9	104.4
N8-O9-C5	108.9
C3-C10-S11	108.1
C3-C10-C15	111.8

CN[C@](O)([C@H](O)c1csnn1)P(C)C

bond	length (Å)
C1-N2	1.465
N2-C3	1.446
C3-O4	1.421
C3-C5	1.548
C5-O6	1.405
C5-C7	1.494
C7:C8	1.368
C8:S9	1.685
S9:N10	1.673
N10:N11	1.290
C3-P12	1.892
P12-C13	1.835
P12-C14	1.837
N11:C7	1.365

angle	value (degrees)
C1-N2-C3	116.3
N2-C3-O4	110.7
N2-C3-C5	105.8
N2-C3-P12	103.5
O4-C3-C5	108.8
O4-C3-P12	107.0
C5-C3-P12	120.8
C3-C5-O6	111.5
C3-C5-C7	113.7
O6-C5-C7	108.7
C5-C7-C8	127.4
C5-C7-N11	119.0
C8-C7-N11	113.6
C7-C8-S9	107.5

CN[C@](O)([C@@H](O)c1csnn1)P(C)C

bond	length (Å)
C1-N2	1.463
N2-C3	1.462
C3-O4	1.408
C3-C5	1.548
C5-O6	1.405
C5-C7	1.508
C7:C8	1.370
C8:S9	1.683
S9:N10	1.672
N10:N11	1.291
C3-P12	1.892
P12-C13	1.833
P12-C14	1.838
N11:C7	1.365

angle	value (degrees)
C1-N2-C3	116.9
N2-C3-O4	114.9
N2-C3-C5	107.8
N2-C3-P12	105.1
O4-C3-C5	110.8
O4-C3-P12	109.3
C5-C3-P12	108.6
C3-C5-O6	109.7
C3-C5-C7	113.1
O6-C5-C7	109.9
C5-C7-C8	126.3
C5-C7-N11	120.4
C8-C7-N11	113.3
C7-C8-S9	107.7

CN[C@](O)([C@H]1CC[C@H]1C#N)n1ccnn1

bond	length (Å)
C1-N2	1.460
N2-C3	1.428
C3-O4	1.388
C3-C5	1.525
C5-C6	1.538
C6-C7	1.544
C7-C8	1.557
C8-C9	1.456
C9#N10	1.158
C3-N11	1.495
N11:C12	1.350
C12:C13	1.372
C13:N14	1.358
N14:N15	1.305
C8-C5	1.557
N15:N11	1.343

angle	value (degrees)
C1-N2-C3	115.3
N2-C3-O4	106.9
N2-C3-C5	108.0
N2-C3-N11	112.3
O4-C3-C5	115.0
O4-C3-N11	107.3
C5-C3-N11	107.4
C3-C5-C6	118.9
C3-C5-C8	121.1
C6-C5-C8	89.2
C5-C6-C7	88.3
C6-C7-C8	89.0
C7-C8-C9	112.2
C7-C8-C5	87.2